## Calculated geometry (gas phase, Å, at the energy minimum)

### CC[C@@]12[C@H](CCCC[C@@H]1C(=O)OC)CCC[C@H]2C(F)F, C16H26F2O2

Rotational constants (GHz): 0.417, 0.319, 0.265

46
CC[C@@]12[C@H](CCCC[C@@H]1C(=O)OC)CCC[C@H]2C(F)F C16H26F2O2
H -0.72 3.50 2.50
C -0.63 1.98 -1.46
H 1.46 -0.99 -2.41
H -2.01 -2.25 0.31
C -1.13 -0.59 1.44
H 1.57 -1.18 1.80
C 3.15 -0.38 0.56
C 0.95 0.80 1.09
C 0.22 -0.88 -0.64
H -0.38 1.28 -2.25
H -1.50 0.11 2.18
C -0.29 0.17 0.39
C -1.51 -3.24 -2.86
H -1.27 -4.29 -2.91
C 0.53 1.76 2.21
H 1.61 0.54 -1.58
H -2.09 0.87 -0.56
O -0.65 -2.69 -1.85
H -2.26 1.91 1.54
C -1.53 2.36 0.87
H 3.54 0.61 0.33
H 3.97 -0.93 1.03
C -1.16 1.32 -0.20
H -2.04 3.19 0.38
H -2.55 -3.10 -2.59
H 2.44 0.16 2.50
H 2.60 -2.15 -0.53
H 0.26 3.53 1.05
O -1.58 -0.71 -2.28
H 0.46 -1.77 -0.06
F 0.47 2.76 -1.23
C -2.32 -1.40 0.92
H -3.01 -0.79 0.33
C 1.52 -0.54 -1.42
C -0.35 2.88 1.68
H 3.61 -1.03 -1.43
H -2.88 -1.80 1.76
H 0.03 1.22 3.01
F -1.58 2.82 -1.95
C 2.77 -1.09 -0.73
C -0.79 -1.37 -1.65
H 1.44 2.19 2.65
H -1.32 -2.75 -3.82
H -0.47 -1.27 1.97
H 1.44 1.43 0.35
C 2.01 -0.21 1.57

### CC[C@@]12[C@H](CC[C@@]1(N)[C@@H](CN)c1nn[nH]n1)SC[C@H]2OC[N+](=O)[O-], C13H23N7O3S

Rotational constants (GHz): 0.310, 0.183, 0.142

47
CC[C@@]12[C@H](CC[C@@]1(N)[C@@H](CN)c1nn[nH]n1)SC[C@H]2OC[N+](=O)[O-] C13H23N7O3S
H -1.52 2.18 -5.29
C 0.54 -2.69 -0.42
H -3.52 -0.39 -2.08
N -2.07 2.83 -3.44
H -0.20 -1.45 1.76
S 3.33 -0.37 1.83
H -0.49 -2.45 -0.68
C 0.62 -0.74 1.79
C -2.10 -0.29 -0.62
H -0.11 -0.91 4.20
O -2.53 -0.47 4.55
C 1.89 -1.37 2.38
H -0.43 -0.70 -1.91
C 1.46 -1.47 -0.45
H -2.64 -1.75 -1.95
H 2.46 -1.78 -0.13
N -1.91 -0.08 3.57
C 1.41 1.36 -1.37
C -0.40 0.04 3.77
H -1.80 -0.92 0.22
C 1.05 -0.24 0.41
H 3.34 2.04 -0.53
C 0.26 0.78 -0.48
C -0.85 0.16 -1.39
H 0.90 -3.43 -1.13
H -0.29 0.84 4.50
N -0.24 1.89 0.33
H -2.59 0.58 -0.18
H 0.53 -3.17 0.56
H -0.77 2.53 -0.26
N -0.99 0.91 -3.76
H 3.36 0.38 -1.12
H 1.92 1.48 1.31
O 0.24 0.38 2.61
H -0.87 1.56 1.05
C 2.28 0.63 0.74
C 2.75 1.13 -0.61
N -3.08 -1.01 -1.41
H 1.86 -1.38 3.47
N -1.90 2.28 -2.26
O -2.39 0.22 2.49
H 1.44 0.87 -2.35
H 1.58 -1.15 -1.48
H 1.22 2.41 -1.54
N -1.52 2.00 -4.30
H 2.01 -2.40 2.04
C -1.24 1.11 -2.47

### CC[C@@]12C[C@@H](C(=O)OC)C[C@H](NC)[C@H]1CCS[C@]2(F)COC, C16H28FNO3S

Rotational constants (GHz): 0.340, 0.222, 0.179

50
CC[C@@]12C[C@@H](C(=O)OC)C[C@H](NC)[C@H]1CCS[C@]2(F)COC C16H28FNO3S
H -0.25 -2.12 -1.42
C 1.83 -0.49 -1.68
C 0.87 0.54 1.94
H -0.56 4.09 -3.38
C 1.63 -0.17 0.82
H -2.36 -2.55 4.19
H -2.45 -3.22 2.55
H 0.81 4.44 -2.29
O -0.23 -1.91 2.83
F -2.42 0.01 -2.05
N 3.05 0.18 0.83
C -0.72 -1.67 -0.55
H 1.14 1.25 -0.68
H -3.85 -2.35 3.22
C 1.03 0.17 -0.56
H -2.65 -2.20 -1.41
H -2.28 0.40 0.51
H 4.84 -0.09 1.86
O -2.33 -1.15 2.65
H 2.88 -0.26 -1.51
C -0.17 3.97 -2.37
O -0.01 2.61 -2.05
H 3.14 1.18 0.82
S -0.31 -0.31 -3.44
H -0.86 4.46 -1.67
H -2.09 -3.26 -0.13
H 1.63 1.06 -3.15
H 1.04 1.61 1.82
C -0.63 0.31 1.93
H 1.58 -1.25 0.99
C -1.24 1.93 -2.11
H -1.93 2.30 -1.34
C -1.00 -1.04 2.50
H -1.11 1.02 2.60
C -1.09 0.42 -1.96
H -1.07 1.67 0.39
C -2.77 -2.40 3.19
C -1.20 0.59 0.53
H 1.98 -0.53 -3.83
H 1.28 0.25 2.91
C 1.43 -0.00 -3.05
C -2.14 -2.22 -0.45
C 3.79 -0.38 1.95
H 3.74 -1.47 1.90
H 1.74 -1.58 -1.62
C -0.50 -0.14 -0.63
H -2.75 -1.68 0.26
H -1.71 2.09 -3.08
H -0.16 -2.03 0.31
H 3.43 -0.07 2.94

### CC[C@@]12C[C@H](C(=O)OC)C[C@@H](NC)[C@@H]1CCS[C@@]2(F)COC, C16H28FNO3S

Rotational constants (GHz): 0.312, 0.218, 0.175

50
CC[C@@]12C[C@H](C(=O)OC)C[C@@H](NC)[C@@H]1CCS[C@@]2(F)COC C16H28FNO3S
H -1.66 2.87 -0.26
C 2.69 -2.75 3.29
C -1.88 2.38 -1.21
H 3.17 4.10 -0.02
H -3.47 -1.52 -0.48
C -0.62 1.94 -1.93
H 2.20 -2.67 4.26
C 0.21 0.93 -1.15
H 3.74 -2.49 3.37
C 0.91 1.61 0.04
H -0.02 -2.06 -3.88
H 2.68 2.00 -0.88
C 0.33 -1.33 0.04
H -0.15 -1.52 1.00
H 1.11 -1.87 -2.54
C -4.26 -0.64 1.81
C -1.87 -0.12 -0.06
H 2.78 3.08 1.37
H 1.03 0.63 -1.81
H -4.63 -0.91 2.80
O 2.01 -1.81 2.45
C -2.66 -1.42 0.26
H -5.05 -0.81 1.07
C 0.28 -1.39 -3.07
H 2.30 -0.66 -0.57
H 0.88 0.45 1.89
H 0.44 -2.30 -0.46
H -0.90 1.53 -2.91
H -2.45 3.09 -1.82
F -1.50 0.47 1.15
C 2.39 3.51 0.44
H -3.97 0.41 1.80
C 1.52 0.59 1.03
H 0.66 -0.48 -3.53
C -0.55 -0.39 -0.84
O -3.15 -1.49 1.56
S -3.01 1.00 -0.91
H -1.66 -0.56 -2.70
H -1.36 -2.08 -1.90
H -2.00 -2.27 0.15
C 1.72 -0.76 0.35
N 1.90 2.53 -0.52
H 1.57 4.18 0.70
C 2.49 -1.74 1.19
H 2.59 -3.75 2.89
H 0.20 2.22 0.59
H 0.01 2.81 -2.11
H 2.48 0.97 1.40
O 3.42 -2.41 0.80
C -0.90 -1.12 -2.15